Computed tautomeric equilibria (isolated molecules, 298.15 K, ±0.7 kcal/mol):

{"tautomer_a": "CCCC(O)=Nc1cccc(C(C)(C)C)c1", "tautomer_b": "CCCC(=O)Nc1cccc(C(C)(C)C)c1", "delta_h_a_to_b_kcal_per_mol": -10.4, "delta_g_a_to_b_kcal_per_mol": -10.7}
{"tautomer_a": "CCC=C(O)Nc1cccc(C(C)(C)C)c1", "tautomer_b": "CCCC(=O)Nc1cccc(C(C)(C)C)c1", "delta_h_a_to_b_kcal_per_mol": -23.9, "delta_g_a_to_b_kcal_per_mol": -23.6}
{"tautomer_a": "C=C(O)c1cccc(NC(O)=CCC)c1", "tautomer_b": "CCCC(=O)Nc1cccc(C(C)=O)c1", "delta_h_a_to_b_kcal_per_mol": -37.1, "delta_g_a_to_b_kcal_per_mol": -37.2}
{"tautomer_a": "CCC=C(O)Nc1cccc(C(C)=O)c1", "tautomer_b": "CCCC(=O)Nc1cccc(C(C)=O)c1", "delta_h_a_to_b_kcal_per_mol": -24.2, "delta_g_a_to_b_kcal_per_mol": -23.9}
{"tautomer_a": "C=C(O)c1cccc(NC(=O)CCC)c1", "tautomer_b": "CCCC(=O)Nc1cccc(C(C)=O)c1", "delta_h_a_to_b_kcal_per_mol": -12.7, "delta_g_a_to_b_kcal_per_mol": -12.9}
{"tautomer_a": "CCCC(O)=Nc1cccc(C(C)=O)c1", "tautomer_b": "CCCC(=O)Nc1cccc(C(C)=O)c1", "delta_h_a_to_b_kcal_per_mol": -11.1, "delta_g_a_to_b_kcal_per_mol": -10.9}
{"tautomer_a": "CCC=C(O)Nc1cccc(C(F)(F)F)c1", "tautomer_b": "CCCC(=O)Nc1cccc(C(F)(F)F)c1", "delta_h_a_to_b_kcal_per_mol": -23.9, "delta_g_a_to_b_kcal_per_mol": -23.6}
{"tautomer_a": "CCCC(O)=Nc1cccc(C(F)(F)F)c1", "tautomer_b": "CCCC(=O)Nc1cccc(C(F)(F)F)c1", "delta_h_a_to_b_kcal_per_mol": -10.1, "delta_g_a_to_b_kcal_per_mol": -10.4}
{"tautomer_a": "CCC=C(O)Nc1cccc(C=O)c1", "tautomer_b": "CCCC(=O)Nc1cccc(C=O)c1", "delta_h_a_to_b_kcal_per_mol": -24.3, "delta_g_a_to_b_kcal_per_mol": -24.5}
{"tautomer_a": "CCCC(O)=Nc1cccc(C=O)c1", "tautomer_b": "CCCC(=O)Nc1cccc(C=O)c1", "delta_h_a_to_b_kcal_per_mol": -11.6, "delta_g_a_to_b_kcal_per_mol": -11.5}
{"tautomer_a": "CCCC(O)=Nc1cccc(CC)c1", "tautomer_b": "CCCC(=O)Nc1cccc(CC)c1", "delta_h_a_to_b_kcal_per_mol": -10.5, "delta_g_a_to_b_kcal_per_mol": -10.6}
{"tautomer_a": "CCC=C(O)Nc1cccc(CC)c1", "tautomer_b": "CCCC(=O)Nc1cccc(CC)c1", "delta_h_a_to_b_kcal_per_mol": -24.1, "delta_g_a_to_b_kcal_per_mol": -23.9}
{"tautomer_a": "CCCC(O)=Nc1cccc(CN)c1", "tautomer_b": "CCCC(=O)Nc1cccc(CN)c1", "delta_h_a_to_b_kcal_per_mol": -10.5, "delta_g_a_to_b_kcal_per_mol": -10.9}
{"tautomer_a": "CCC=C(O)Nc1cccc(CN)c1", "tautomer_b": "CCCC(=O)Nc1cccc(CN)c1", "delta_h_a_to_b_kcal_per_mol": -25.2, "delta_g_a_to_b_kcal_per_mol": -24.7}